Reaction thermochemistry, calculated (isolated molecules, 298.15 K, ±0.017 to 0.03 eV)

| reaction | type | heat of reaction (eV) |
| --- | --- | --- |
| CC(=O)c1ncc(N)cn1 + ClCl = CC(=O)c1ncc(N)c(Cl)n1 + Cl | chlorination of the aromatic ring | -1.396 |
| COC(=O)c1cc(Br)on1 + ClCl = O=C(OCCl)c1cc(Br)on1 + Cl | chlorination of a saturated carbon | -1.181 |
| CC(=O)C=CCF + CO = COC(C)(O)C=CCF | addition of methanol to the carbonyl group | -0.284 |
| CC(=O)NCC(=O)OCO + ClCl = O=C(CCl)NCC(=O)OCO + Cl | chlorination of a saturated carbon | -1.147 |
| OCCc1ccsc1 + ClCl = OC(Cl)Cc1ccsc1 + Cl | chlorination of a saturated carbon | -1.511 |
| NC(=O)C1(NO)CC1O + [H][H] = NC(=O)C(CCO)NO | opening of the three-membered ring with hydrogen | -1.312 |
| NC1COC(Cl)C1 + ClCl = NC1COC(Cl)C1Cl + Cl | chlorination of a saturated carbon | -1.233 |
| CC(=O)OC1CCCC(S(C)(=O)=O)N1 + C = CC + CS(=O)(=O)C1CCCC(OC=O)N1 | exchange of groups with methane | 0.544 |
| CCCC(=O)OCN(C)C + ClCl = CCC(Cl)C(=O)OCN(C)C + Cl | chlorination of a saturated carbon | -1.143 |
| NCC(CO)B(O)O + ClCl = NCC(Cl)(CO)B(O)O + Cl | chlorination of a saturated carbon | -1.314 |
| N#CC(CCl)C(=O)NC[N+](=O)[O-] + 3 [H][H] = N#CC(CCl)C(=O)NCN + 2 O | reduction of the nitro group with hydrogen | -4.608 |
| OC1CCC1 + [H][H] = CCC(C)O | opening of the four-membered ring with hydrogen | -1.543 |